Calculated positions (Å), displacements from the relaxed shape (Å), forces (meV/Å, ±9) and work on the way back, half of force times distance (meV), a distorted molecule. Atoms in the order of the SMILES, hydrogens last

# N#Cc1ccc(CB[SiH3])cc1

{"atoms": ["N", "C", "C", "C", "C", "C", "C", "B", "Si", "C", "C", "H", "H", "H", "H", "H", "H", "H", "H", "H", "H"],
 "positions": [[4.821, 0.407, -1.217], [3.764, 0.274, -0.765], [2.453, 0.112, -0.207], [1.961, 1.052, 0.7], [0.691, 0.894, 1.232], [-0.099, -0.209, 0.889], [-1.509, -0.338, 1.423], [-2.088, 0.583, 0.298], [-2.692, -0.108, -1.492], [0.402, -1.133, -0.036], [1.67, -0.984, -0.575], [2.571, 1.899, 0.977], [0.305, 1.625, 1.929], [-1.573, 0.064, 2.432], [-1.826, -1.377, 1.403], [-2.068, 1.761, 0.488], [-1.932, 0.639, -2.721], [-2.489, -1.567, -1.639], [-4.143, 0.161, -1.629], [-0.206, -1.981, -0.322], [2.056, -1.706, -1.28]],
 "displacements": [[0.0, 0.0, 0.0], [0.0, 0.0, 0.0], [0.0, 0.0, 0.0], [0.0, 0.0, 0.0], [0.0, 0.0, 0.0], [0.0, 0.0, 0.0], [0.0, 0.0, 0.0], [0.0, 0.0, 0.0], [0.0, 0.0, 0.0], [0.0, 0.0, 0.0], [0.0, 0.0, 0.0], [0.0, 0.0, 0.0], [0.0, 0.0, 0.0], [0.0, 0.0, 0.0], [0.0, 0.0, 0.0], [0.0, 0.0, 0.0], [0.069, 0.067, -0.112], [0.0, 0.0, 0.0], [0.0, 0.0, 0.0], [0.0, 0.0, 0.0], [0.0, 0.0, 0.0]],
 "forces": [[76.0, 7.0, -28.0], [-86.0, -7.0, 37.0], [16.0, -4.0, -8.0], [-16.0, -5.0, 2.0], [5.0, 26.0, 13.0], [13.0, -7.0, -17.0], [-11.0, -8.0, 29.0], [25.0, 48.0, -40.0], [841.0, 815.0, -1330.0], [21.0, -5.0, -13.0], [-32.0, 12.0, 22.0], [4.0, 2.0, -2.0], [7.0, -16.0, -13.0], [-4.0, -8.0, -23.0], [0.0, -6.0, -1.0], [-12.0, -7.0, 1.0], [-898.0, -885.0, 1447.0], [13.0, 33.0, -34.0], [29.0, 16.0, -36.0], [4.0, 8.0, 4.0], [7.0, -6.0, -8.0]],
 "work": [[0.0], [0.0], [0.0], [0.0], [0.0], [0.0], [0.0], [0.0], [0.0], [0.0], [0.0], [0.0], [0.0], [0.0], [0.0], [0.0], [142.0], [0.0], [0.0], [0.0], [0.0]]}

Sum of the work: 142 meV. Energy above the relaxed shape: 158 meV